Geometry and vibrations (computed, gas phase, Å, at the energy minimum):

C=C/C=C(\C(N)=O)C(=O)c1ccc(OC)cc1, C13H13NO3:

30
C=C/C=C(\C(N)=O)C(=O)c1ccc(OC)cc1 C13H13NO3
H 0.6202 -2.3700 1.9912
H 2.5130 -2.6713 -3.8147
C 0.5048 -1.2978 1.9236
C 0.4086 0.6866 0.5675
H 1.9395 -3.0307 -2.1917
C -0.0502 2.9246 4.0697
H 0.8425 3.3705 3.6296
C 0.2135 0.8546 2.9581
H -1.4563 -0.3652 -1.0426
H -3.3255 0.5636 -2.1543
O 1.1183 -0.6304 -4.0574
N 1.8924 -2.4980 -3.0456
H 0.4549 1.1708 -0.3974
H -0.9288 3.2246 3.4972
H -0.1540 3.2573 5.0964
O 1.3414 -2.6372 -0.3875
H 0.1819 2.5407 1.6104
C 0.3355 -0.5370 3.0596
H -1.1090 -0.2698 -4.1202
C -2.8337 0.4070 -3.1059
C 0.5299 -0.6971 0.6570
C -0.9071 -0.5218 -1.9655
H 0.2998 -0.9877 4.0407
O 0.0618 1.5134 4.1292
C -1.6071 -0.1292 -3.1736
C 0.2576 1.4694 1.7096
C 0.3096 -1.1023 -1.8682
C 0.7721 -1.5610 -0.5256
H -3.3672 0.7018 -3.9972
C 1.1417 -1.3785 -3.0923

Frequencies (harmonic, cm-1): 33, 48, 58, 62, 87, 123, 136, 168, 191, 227, 238, 265, 291, 307, 318, 359, 399, 411, 427, 432, 488, 504, 528, 579, 626, 647, 652, 692, 720, 763, 782, 802, 817, 831, 863, 882, 945, 968, 972, 983, 995, 1028, 1037, 1076, 1115, 1131, 1142, 1182, 1194, 1214, 1219, 1294, 1303, 1315, 1328, 1334, 1353, 1402, 1451, 1458, 1480, 1508, 1517, 1551, 1604, 1620, 1622, 1654, 1673, 1686, 1741, 3028, 3099, 3144, 3147, 3164, 3198, 3200, 3214, 3222, 3225, 3246, 3541, 3710
Zero-point energy: 6.446 eV
Entropy at 298.15 K (vibrations below 60 cm^-1 counted as 60): 538.9 J/(mol K)
Rotational constants (GHz): 0.816, 0.243, 0.206

CC(C)(C)COc1cccc(Cl)c1, C11H15ClO:

28
CC(C)(C)COc1cccc(Cl)c1 C11H15ClO
C 3.4140 1.4326 -1.4681
H -1.1514 -2.5928 2.4923
C 2.9031 1.7430 -2.7281
H -1.7648 -0.2706 3.3285
C -1.3058 0.1505 2.4334
O 0.5535 0.0608 0.2505
C 0.7316 0.9152 -2.0124
C 1.5686 1.4765 -2.9733
C -0.7028 -2.1349 1.6103
H 3.5220 2.1785 -3.4969
H -0.7779 -2.8457 0.7855
H 4.4540 1.6324 -1.2535
C -2.8919 -1.1126 0.9761
C 1.2651 0.6116 -0.7627
H 0.3517 -1.9576 1.8129
H -3.3713 -1.5576 1.8479
Cl 0.8990 1.8456 -4.5293
H 2.9984 0.6267 0.4865
H -3.4271 -0.1940 0.7309
C 2.6109 0.8723 -0.4913
C -1.4208 -0.8318 1.2711
C -0.8190 -0.2200 0.0150
H -3.0026 -1.8062 0.1412
H -1.8150 1.0874 2.2014
H -0.3010 0.7277 -2.2568
H -0.9123 -0.9171 -0.8245
H -0.2635 0.3737 2.6535
H -1.3446 0.7064 -0.2401

Frequencies (harmonic, cm-1): 38, 42, 85, 140, 177, 186, 213, 247, 260, 265, 278, 316, 339, 387, 415, 420, 452, 456, 515, 584, 601, 694, 702, 780, 789, 856, 894, 915, 950, 952, 958, 963, 970, 987, 1011, 1050, 1084, 1090, 1097, 1126, 1174, 1238, 1261, 1281, 1295, 1314, 1331, 1351, 1402, 1404, 1411, 1436, 1461, 1486, 1492, 1495, 1502, 1513, 1516, 1525, 1530, 1625, 1647, 2995, 3026, 3029, 3034, 3045, 3099, 3103, 3103, 3110, 3124, 3127, 3194, 3212, 3224, 3235
Zero-point energy: 6.425 eV
Entropy at 298.15 K (vibrations below 60 cm^-1 counted as 60): 478.0 J/(mol K)
Rotational constants (GHz): 1.354, 0.319, 0.274

C[Si](C)(CN)N(C(=O)O)[C@]1(OC(F)(F)F)OCC[C@H]1NC(N)=O, C10H19F3N4O5Si:

42
C[Si](C)(CN)N(C(=O)O)[C@]1(OC(F)(F)F)OCC[C@H]1NC(N)=O C10H19F3N4O5Si
H -1.3661 -0.2773 3.3518
H -3.2646 -2.2804 1.1544
C 0.4292 2.7421 0.1526
N 1.0228 1.9746 -0.8207
C -2.1906 -2.3610 0.9755
O 2.1202 -1.4523 -0.7554
H -2.0421 -2.8988 0.0387
H 2.7276 0.7258 -2.4280
H 4.0093 -0.8979 -0.1800
N -3.6451 0.6272 -0.1593
C -1.6572 0.2918 2.4730
H -1.7238 1.2432 -0.6867
C 1.1678 -1.1830 1.7376
Si -1.4109 -0.6742 0.9000
C 1.8524 0.8614 -0.4617
H -2.2413 -0.2460 -1.4225
C 3.0371 0.6234 -1.3867
H 1.0712 -1.9271 3.4344
F -0.9202 -1.2664 -3.2527
N -0.4760 3.6594 -0.3392
H -0.7418 4.3528 0.3376
H -3.6993 1.1719 0.6907
C 0.1227 -1.4986 -2.4608
H 3.8584 1.3076 -1.1911
F -0.0903 -2.6438 -1.8239
C 3.3782 -0.8199 -1.0639
H -0.3319 4.0101 -1.2696
F 1.1857 -1.6569 -3.2491
C 1.1494 -0.5123 -0.5120
O 0.4594 -1.8220 2.6972
H -4.1777 -0.2177 0.0037
H 0.5602 1.9216 -1.7128
H 3.8198 -1.3661 -1.8924
O 0.2334 -0.4389 -1.6351
H -2.7097 0.5558 2.5874
C -2.2397 0.3044 -0.4847
H 2.1850 1.0124 0.5615
O 2.3454 -0.9455 1.8683
H -1.0717 1.2130 2.4451
N 0.3715 -0.8761 0.6559
H -1.7596 -2.9523 1.7816
O 0.6528 2.6158 1.3412

Frequencies (harmonic, cm-1): 36, 40, 49, 54, 61, 78, 78, 87, 99, 118, 124, 133, 142, 155, 162, 176, 189, 203, 221, 224, 239, 250, 267, 272, 282, 312, 320, 344, 370, 391, 410, 458, 468, 479, 499, 531, 538, 539, 563, 607, 617, 633, 643, 669, 671, 701, 705, 726, 736, 773, 777, 792, 801, 828, 845, 867, 871, 880, 891, 929, 976, 994, 1018, 1035, 1056, 1082, 1090, 1101, 1118, 1149, 1174, 1196, 1215, 1220, 1227, 1248, 1255, 1268, 1282, 1288, 1291, 1297, 1306, 1343, 1369, 1387, 1398, 1404, 1410, 1457, 1460, 1470, 1472, 1483, 1497, 1528, 1563, 1639, 1655, 1775, 1786, 3033, 3034, 3058, 3071, 3076, 3111, 3112, 3130, 3130, 3136, 3139, 3146, 3148, 3500, 3588, 3589, 3618, 3707, 3800
Zero-point energy: 8.805 eV
Entropy at 298.15 K (vibrations below 60 cm^-1 counted as 60): 711.0 J/(mol K)
Rotational constants (GHz): 0.276, 0.244, 0.225